Distorted molecules: calculated positions (Å), displacements from the relaxed shape (Å), forces (eV/Å, ±0.009) and work on the way back, half of force times distance (eV); atoms in the order of the SMILES, hydrogens last

CC(=O)N(C)CP(C)C

atom x y z dx dy dz Fx Fy Fz work
C1 -0.817 0.562 3.044 -0.040 -0.020 0.036 2.321 0.462 -3.646 0.117
C2 -0.737 0.059 1.447 0.037 0.149 -0.206 -5.557 -14.676 18.298 3.081
O3 -0.953 -1.335 1.452 0.005 -0.041 -0.095 0.316 4.643 -0.243 0.083
N4 -0.420 0.538 0.486 0.135 -0.162 -0.078 4.943 15.884 -11.135 0.519
C5 -0.212 2.281 0.514 0.134 0.149 -0.090 -12.363 -7.300 16.886 2.132
C6 -0.455 0.174 -0.811 0.160 0.068 -0.053 -5.771 -4.773 -0.517 0.610
P7 1.107 -0.179 -1.393 0.034 -0.034 0.095 2.366 1.571 -0.890 0.029
C8 1.408 -1.583 -0.400 -0.163 0.063 0.159 4.705 -2.465 -10.128 1.266
C9 0.516 -0.760 -2.921 -0.017 0.163 0.141 1.796 -4.825 -2.088 0.556
H10 -1.083 -0.315 3.589 -0.059 -0.138 -0.153 0.050 -0.384 0.210 -0.009
H11 0.211 0.989 3.255 0.009 -0.010 0.013 -1.127 -0.752 0.191 0.000
H12 -1.509 1.354 3.131 0.000 -0.033 0.073 -0.910 0.788 0.253 0.004
H13 -1.121 2.620 0.303 0.114 -0.045 0.047 -3.425 1.453 -1.372 0.260
H14 0.461 2.416 0.048 -0.027 0.026 0.096 15.549 3.470 -10.710 0.679
H15 -0.094 2.481 1.866 0.015 0.018 0.258 0.102 -0.293 -4.621 0.598
H16 -1.165 0.726 -1.420 0.012 -0.048 -0.002 0.397 0.705 -0.047 0.014
H17 -1.194 -0.898 -0.557 -0.052 -0.053 0.126 2.149 2.054 -1.349 0.195
H18 0.945 -2.479 -0.477 0.140 -0.059 0.119 -2.266 -2.409 -0.952 0.144
H19 2.719 -2.065 -0.993 0.217 -0.037 -0.015 -3.228 1.480 1.942 0.392
H20 1.500 -1.451 0.501 -0.247 -0.064 0.016 1.634 2.035 9.489 0.191
H21 0.071 -0.228 -3.672 0.019 -0.046 0.027 -1.111 2.488 -1.189 0.084
H22 -0.103 -1.650 -2.873 0.056 0.099 0.013 -0.819 -0.078 0.894 0.021
H23 1.287 -1.310 -3.538 -0.117 -0.006 0.054 0.248 0.922 0.726 -0.002

Sum of the work: 10.964 eV. Energy above the relaxed shape: 11.285 eV

CS(=O)(=O)[C@H]1C(=O)N[C@@H]1Oc1ccccc1

atom x y z dx dy dz Fx Fy Fz work
C1 -1.270 3.588 -1.530 -0.019 0.172 0.066 4.135 -4.226 -3.021 0.502
S2 -1.007 2.370 -0.204 0.047 0.058 0.037 1.780 0.355 -2.557 -0.005
O3 -0.690 3.066 0.973 -0.002 0.003 0.048 0.889 1.118 1.711 -0.042
O4 -2.076 1.456 -0.136 0.102 0.032 0.055 -1.458 -1.235 -0.385 0.105
C5 0.487 1.425 -0.773 0.106 0.054 -0.063 -3.848 -3.281 0.029 0.293
C6 1.704 2.190 -0.779 0.043 -0.047 -0.019 2.210 1.279 0.762 -0.010
O7 2.110 3.122 -1.419 0.082 -0.044 0.002 0.015 0.226 -0.490 0.005
N8 2.204 1.585 0.342 0.015 0.032 0.048 -4.130 -1.192 -2.222 0.103
C9 1.131 0.604 0.537 0.045 -0.040 0.061 0.545 3.376 -2.802 0.141
O10 1.622 -0.626 0.250 0.115 0.035 0.037 -2.597 -2.266 0.881 0.173
C11 0.586 -1.676 0.432 -0.033 0.007 -0.031 5.494 -1.722 -0.867 0.083
C12 -0.733 -1.449 0.582 0.009 0.046 -0.081 1.190 -3.155 0.291 0.079
C13 -1.476 -2.550 0.822 0.072 0.062 -0.065 -2.627 -3.996 0.925 0.249
C14 -1.069 -3.949 0.929 -0.060 -0.060 0.022 4.664 9.466 -2.064 0.447
C15 0.231 -4.124 0.671 -0.127 -0.066 -0.025 5.922 2.099 -0.960 0.433
C16 1.204 -3.015 0.403 0.030 -0.054 -0.073 -12.628 2.182 1.861 0.316
H17 -1.467 2.947 -2.493 0.048 0.104 -0.012 0.024 1.114 1.829 -0.048
H18 -0.297 4.114 -1.790 0.028 0.148 -0.054 -1.431 -0.163 0.973 0.058
H19 -2.105 4.044 -1.231 -0.039 -0.037 0.086 -2.941 2.487 0.881 -0.049
H20 0.143 0.717 -1.636 -0.028 -0.027 -0.063 0.845 1.505 1.389 0.076
H21 2.961 1.673 0.866 -0.078 -0.005 0.048 4.099 0.805 2.481 0.102
H22 0.544 0.852 1.401 -0.040 0.138 -0.040 -0.152 -0.949 0.822 0.079
H23 -1.217 -0.594 0.592 -0.019 -0.076 -0.035 -1.806 4.220 -0.132 0.141
H24 -2.543 -2.467 0.989 0.065 -0.001 -0.053 -0.028 0.598 -0.080 -0.001
H25 -1.645 -4.657 1.082 -0.002 0.089 0.003 -5.585 -6.251 1.569 0.270
H26 0.854 -4.978 0.687 0.064 0.071 -0.019 -0.526 -1.690 0.160 0.078
H27 2.127 -2.939 0.285 -0.110 0.131 -0.028 7.945 -0.702 -0.984 0.469

Sum of the work: 4.049 eV. Energy above the relaxed shape: 3.983 eV